Heats of reaction, computed (isolated molecules, 298.15 K, from a machine-learned potential, ±2 kJ/mol):

reaction: ΔH (kJ/mol)
CCCNCCC + ClCl (chlorine) = CCCNCCCCl + Cl (hydrogen chloride): -124.2
CCCNCCC + C (methane) = CC (ethane) + CCCNCC: 9.6
CCCNCCC + ClCl (chlorine) = CCCNCC(C)Cl + Cl (hydrogen chloride): -138.8